Geometry (computed, gas phase, Å, at the energy minimum):

42
C14H19N7OS
C 0.85 2.00 -0.64
N 1.07 -2.72 -0.35
H 0.27 4.37 0.30
N -1.64 -4.03 -0.19
H -0.91 0.88 0.85
H -0.25 0.50 -1.43
H 0.66 5.90 -1.66
C 0.69 4.82 -1.78
C -0.53 -1.08 2.55
N 0.65 1.07 2.80
H 0.18 -0.21 4.38
H -1.50 -0.62 2.70
C -1.11 -3.39 -1.28
C -0.15 4.17 -0.69
H 1.32 -1.62 -2.76
C 0.51 -0.28 3.34
N 1.37 2.18 0.71
C 0.00 0.32 0.62
H 1.61 2.26 -1.38
C -1.90 -3.38 -2.44
N -1.60 -2.80 -3.60
H 2.35 2.40 0.69
H -3.42 -5.06 0.18
H -1.16 4.57 -0.72
C 0.91 -2.03 0.71
C -2.81 -4.51 -0.51
H -0.58 -2.10 2.94
H 1.47 -0.83 3.34
N 0.48 0.60 -0.73
O -0.31 2.77 -0.86
N -0.43 -2.17 -3.67
S -3.38 -4.23 -2.13
H 1.70 -2.12 1.44
C -0.25 -1.13 1.03
H 2.00 0.29 1.38
H 1.33 1.59 3.35
C 0.39 -2.15 -2.61
H 0.30 4.56 -2.76
C 1.11 0.94 1.43
H 1.73 4.51 -1.72
C 0.12 -2.73 -1.37
H -1.13 -1.51 0.52
SMILES: CCO[C@H]1N[C@H]2NCC[C@H](/C=N\c3cnnc4scnc34)[C@@H]2N1

42
C14H19N7OS
H -0.47 4.54 1.59
C -3.75 -1.85 0.33
H -0.34 -0.82 -0.81
C -0.49 1.07 0.04
N 2.64 0.69 -1.22
C 3.13 -1.65 -0.72
H -0.62 4.34 -0.16
C 4.13 -2.64 -0.69
O -2.42 -1.35 0.26
C 3.54 -0.37 -1.09
H -2.52 3.48 1.02
C 1.92 0.97 -0.21
N -2.82 0.99 0.08
H 1.01 -3.89 0.17
C -0.52 3.80 0.79
N 1.86 -2.07 -0.39
H -1.76 2.41 -1.01
C -1.72 1.95 -0.02
N 5.42 -2.47 -0.98
C 4.89 -0.25 -1.41
H -4.73 -3.51 1.25
C 0.79 3.01 0.76
H -0.40 0.71 1.08
N 5.79 -1.24 -1.34
H 0.97 2.58 1.75
C -3.73 -3.10 1.17
H -4.41 -1.10 0.75
C 1.89 -3.34 -0.11
C -2.29 -0.23 -0.59
N -0.89 0.03 -0.88
H -2.85 -0.43 -1.51
S 3.42 -4.15 -0.21
H -3.37 -2.87 2.18
H -3.08 -3.85 0.73
H 1.61 3.69 0.54
H 0.68 2.28 -1.30
H -4.10 -2.07 -0.69
H 5.29 0.70 -1.73
N -1.67 2.93 1.04
H -2.90 0.75 1.06
C 0.75 1.88 -0.29
H 2.08 0.47 0.75
SMILES: CCO[C@H]1N[C@H]2NCC[C@@H](/C=N/c3cnnc4scnc34)[C@@H]2N1

42
C14H19N7OS
H 2.86 2.79 0.59
H 0.97 -0.30 -2.73
H 4.21 -2.94 -1.75
C -5.09 1.21 0.30
C 2.03 -4.14 0.96
H -0.67 -0.49 -0.05
N -1.04 2.31 0.87
H -1.81 3.08 -0.92
C -0.30 -3.64 1.36
N 3.30 -4.54 0.94
H -1.14 0.82 -1.91
C 1.36 -0.01 -0.58
H 1.32 3.08 -0.23
H 2.15 1.61 -1.78
H 3.30 0.89 -0.67
H -4.08 3.01 -0.34
N 1.73 -2.01 -2.04
C 2.27 1.21 -0.77
C 2.20 -2.79 -0.98
C 1.34 -0.81 -1.85
C -1.62 2.11 -0.44
H -1.30 -3.58 1.75
H 1.29 2.31 2.21
C 3.52 -3.25 -0.97
C 1.94 2.31 0.25
N 1.29 1.70 1.40
H -4.87 0.31 0.88
S 0.88 -4.62 2.17
H -0.59 3.22 0.92
N -0.66 1.33 -1.17
N 4.05 -4.07 -0.05
H 1.75 -0.62 0.23
O -2.82 1.38 -0.37
H -0.37 0.63 1.95
H -3.57 2.41 1.25
C -0.06 0.41 -0.19
C 1.41 -3.27 0.05
C -3.88 2.10 0.25
H -5.38 0.90 -0.70
N 0.08 -3.00 0.29
C -0.05 1.24 1.11
H -5.93 1.73 0.76
SMILES: CCO[C@H]1N[C@@H]2NCC[C@H](/C=N\c3cnnc4scnc34)[C@@H]2N1

42
C14H20N6O2
H -1.05 1.86 1.42
N 1.99 -4.90 3.82
C -1.08 0.48 -1.65
H -2.63 -0.94 -1.00
N -2.38 0.66 0.35
C 1.68 -0.27 0.26
C -1.62 5.20 -0.56
C 3.20 -4.54 3.42
H -1.71 5.07 -1.64
C -1.37 1.66 0.39
H -2.23 -1.36 -3.40
N 1.11 -4.04 3.25
H 4.20 -1.08 0.62
H -3.27 0.59 -1.60
C -0.43 -0.67 -2.40
N 4.04 -2.69 1.90
H -0.21 -0.64 0.89
C -2.46 0.14 -1.03
C 3.12 -3.41 2.56
H 0.13 -4.14 3.42
H -1.28 -0.21 -4.34
C -0.27 1.01 -0.45
N 0.36 -0.03 0.33
H -0.35 -1.54 -1.73
H 4.06 -5.08 3.76
H 0.59 -0.39 -2.67
C -0.99 3.98 0.07
H -1.21 1.32 -2.33
C 1.74 -3.13 2.47
C 3.53 -1.70 1.18
H 0.01 3.82 -0.34
O 2.48 0.36 -0.41
O -1.83 2.87 -0.20
H -3.27 1.00 0.70
H -0.89 4.11 1.15
C 2.14 -1.43 1.11
H -0.74 -1.88 -4.17
H -2.61 5.37 -0.15
H -1.01 6.08 -0.37
H 0.51 1.70 -0.76
N 1.22 -2.13 1.76
C -1.22 -1.05 -3.65
SMILES: CCO[C@H]1NC[C@H](CC)[C@@H]1NC(=O)c1cnc2cn[nH]c2n1